Bond strengths (calculated, gas phase, 298.15 K, machine-learned potential, ±2 kJ/mol)

**Sc1ccncc1S**

bond: radicals formed; bond dissociation enthalpy (kJ/mol)
C-S: [SH] + Sc1[c]ccnc1; 372.4
C-S: Sc1[c]cncc1 + [SH]; 371.5
S-H: [S]c1ccncc1S + [H]; 341.7
C-H: Sc1[c]cncc1S + [H]; 474.6
C-H: Sc1c[c]ncc1S + [H]; 451.5
C-H: Sc1[c]nccc1S + [H]; 448.4
S-H: [S]c1cnccc1S + [H]; 327.3

**C=CCOC=CP(C)C**

C-C: [CH]=C + [CH2]OC=CP(C)C; 413.6
C-O: [CH2]C=C + CP(C)C=C[O]; 191.2
C-O: C=CC[O] + [CH]=CP(C)C; 424.2
C-P: [CH]=COCC=C + C[P]C; 366.0
C-P: C=CCOC=C[P]C + [CH3]; 295.7
C-H: [CH]=CCOC=CP(C)C + [H]; 466.6
C-H: C=[C]COC=CP(C)C + [H]; 459.1
C-H: C=C[CH]OC=CP(C)C + [H]; 346.2
C-H: C=CCO[C]=CP(C)C + [H]; 458.7
C-H: C=CCOC=[C]P(C)C + [H]; 428.2
C-H: [CH2]P(C)C=COCC=C + [H]; 410.5

**FC(F)c1cccnc1**

C-F: [F] + F[CH]c1cccnc1; 448.8
C-C: F[CH]F + [c]1cccnc1; 440.6
C-H: F[C](F)c1cccnc1 + [H]; 392.4
C-H: FC(F)c1[c]ccnc1 + [H]; 471.9
C-H: FC(F)c1c[c]cnc1 + [H]; 475.2
C-H: FC(F)c1cc[c]nc1 + [H]; 450.8
C-H: FC(F)c1[c]nccc1 + [H]; 447.8